Bonds broken and formed, computed (gas phase, 298.15 K, bond dissociation enthalpies in kJ/mol, ±1.9 kJ/mol):

CC(C)(F)CC1CC1 + ClCl → CCl + CC(F)(Cl)CC1CC1
Broken: C-C in CC(C)(F)CC1CC1 380.9, Cl-Cl in ClCl 242.0
Formed: C-Cl in CCl 349.7, C-Cl in CC(F)(Cl)CC1CC1 359.6
ΔH = 622.9 - 709.3 = -86.4 kJ/mol

CC(C)(F)CCO + C → CC(C)(C)CCO + F
Broken: C-F in CC(C)(F)CCO 489.7, C-H in C 438.0
Formed: C-C in CC(C)(C)CCO 360.6, F-H in F 570.3
ΔH = 927.7 - 930.9 = -3.2 kJ/mol

CC(C)(F)CO + Cl → CC(C)(F)CCl + O
Broken: C-O in CC(C)(F)CO 403.9, Cl-H in Cl 431.1
Formed: C-Cl in CC(C)(F)CCl 357.2, O-H in O 496.4
ΔH = 835.0 - 853.6 = -18.6 kJ/mol